Calculated acidities of CC(C)C1CCCCC1C(C)c1cn[nH]n1 (gas phase, 298.15 K, from a machine-learned potential, ±0.6 kcal/mol)

ion formed: atom | deprotonation enthalpy (kcal/mol)
CC(C)C1CCCCC1C(C)c1cn[n-]n1: N | 343.2